Reaction thermochemistry, computed (isolated molecules, 298.15 K, machine-learned potential, ±0.7 kcal/mol)

| reaction | ΔH (kcal/mol) |
| --- | --- |
| CS(=O)(=O)C1CC=CCC1 + hydrogen chloride, Cl -> CS(=O)(=O)C1CCC(Cl)CC1 | -16.1 |
| CS(=O)(=O)C1CCC=CC1c1ccc(C#N)cc1 + hydrogen chloride, Cl -> CS(=O)(=O)C1CCCC(Cl)C1c1ccc(C#N)cc1 | -13.2 |
| CS(=O)C1C=CCCC1 + chlorine, ClCl -> CS(=O)C1C=CCC(Cl)C1 + hydrogen chloride, Cl | -30.9 |
| CS(=O)C1C=CCCC1CC#N + water, O -> CS(=O)C1CC(O)CCC1CC#N | -10.4 |